Effects of one substituent (computed, isolated molecules, 298.15 K, from a machine-learned potential, ±3 kJ/mol):

Bond dissociation enthalpy

substituent: molecule, product, bond dissociation enthalpy (kJ/mol)
mercapto: O=C(NCS)NCCO, O=C([N]CCO)NCS + [H], 444
carboxy: O=C(O)CNC(=O)NCCO, O=C(O)CNC(=O)[N]CCO + [H], 431
bromo: O=C(NCBr)NCCO, O=C([N]CCO)NCBr + [H], 435
tert-butyl: CC(C)(C)CNC(=O)NCCO, CC(C)(C)CNC(=O)[N]CCO + [H], 422
trifluoromethyl: O=C(NCCO)NCC(F)(F)F, O=C([N]CCO)NCC(F)(F)F + [H], 429
cyano: N#CCNC(=O)NCCO, N#CCNC(=O)[N]CCO + [H], 433
acetoxy: CC(=O)OCNC(=O)NCCO, CC(=O)OCNC(=O)[N]CCO + [H], 431
amino: NCNC(=O)NCCO, NCNC(=O)[N]CCO + [H], 430
hydroxymethyl: O=C(NCCO)NCCO, O=C([N]CCO)NCCO + [H], 429
methyl: CCNC(=O)NCCO, CCNC(=O)[N]CCO + [H], 425
methylthio: CSCNC(=O)NCCO, CSCNC(=O)[N]CCO + [H], 428
dimethylamino: CN(C)CNC(=O)NCCO, CN(C)CNC(=O)[N]CCO + [H], 435
carbamoyl: NC(=O)CNC(=O)NCCO, NC(=O)CNC(=O)[N]CCO + [H], 427
benzyl: O=C(NCCO)NCCc1ccccc1, O=C([N]CCO)NCCc1ccccc1 + [H], 428
H: CNC(=O)NCCO, CNC(=O)[N]CCO + [H], 424
formyl: O=CCNC(=O)NCCO, O=CCNC(=O)[N]CCO + [H], 432
phenyl: O=C(NCCO)NCc1ccccc1, O=C([N]CCO)NCc1ccccc1 + [H], 426
acetamido: CC(=O)NCNC(=O)NCCO, CC(=O)NCNC(=O)[N]CCO + [H], 432
vinyl: C=CCNC(=O)NCCO, C=CCNC(=O)[N]CCO + [H], 425
acetyl: CC(=O)CNC(=O)NCCO, CC(=O)CNC(=O)[N]CCO + [H], 431

tert-butyl: CC(C)(C)c1cc2ccc(C(=O)O)cc2o1, CC(C)(C)c1cc2c[c]c(C(=O)O)cc2o1 + [H], 478
methylsulfonyl: CS(=O)(=O)c1cc2ccc(C(=O)O)cc2o1, CS(=O)(=O)c1cc2c[c]c(C(=O)O)cc2o1 + [H], 480
acetamido: CC(=O)Nc1cc2ccc(C(=O)O)cc2o1, CC(=O)Nc1cc2c[c]c(C(=O)O)cc2o1 + [H], 478
ethyl: CCc1cc2ccc(C(=O)O)cc2o1, CCc1cc2c[c]c(C(=O)O)cc2o1 + [H], 478
bromo: O=C(O)c1ccc2cc(Br)oc2c1, O=C(O)c1[c]cc2cc(Br)oc2c1 + [H], 479
vinyl: C=Cc1cc2ccc(C(=O)O)cc2o1, C=Cc1cc2c[c]c(C(=O)O)cc2o1 + [H], 479
cyano: N#Cc1cc2ccc(C(=O)O)cc2o1, N#Cc1cc2c[c]c(C(=O)O)cc2o1 + [H], 480
acetyl: CC(=O)c1cc2ccc(C(=O)O)cc2o1, CC(=O)c1cc2c[c]c(C(=O)O)cc2o1 + [H], 479
ethynyl: C#Cc1cc2ccc(C(=O)O)cc2o1, C#Cc1cc2c[c]c(C(=O)O)cc2o1 + [H], 479
cyclopropyl: O=C(O)c1ccc2cc(C3CC3)oc2c1, O=C(O)c1[c]cc2cc(C3CC3)oc2c1 + [H], 478
carbamoyl: NC(=O)c1cc2ccc(C(=O)O)cc2o1, NC(=O)c1cc2c[c]c(C(=O)O)cc2o1 + [H], 479
amino: Nc1cc2ccc(C(=O)O)cc2o1, Nc1cc2c[c]c(C(=O)O)cc2o1 + [H], 477
methoxy: COc1cc2ccc(C(=O)O)cc2o1, COc1cc2c[c]c(C(=O)O)cc2o1 + [H], 478
chloro: O=C(O)c1ccc2cc(Cl)oc2c1, O=C(O)c1[c]cc2cc(Cl)oc2c1 + [H], 479
H: O=C(O)c1ccc2ccoc2c1, O=C(O)c1[c]cc2ccoc2c1 + [H], 479
dimethylamino: CN(C)c1cc2ccc(C(=O)O)cc2o1, CN(C)c1cc2c[c]c(C(=O)O)cc2o1 + [H], 477
carboxy: O=C(O)c1ccc2cc(C(=O)O)oc2c1, O=C(O)c1[c]cc2cc(C(=O)O)oc2c1 + [H], 480
formyl: O=Cc1cc2ccc(C(=O)O)cc2o1, O=Cc1cc2c[c]c(C(=O)O)cc2o1 + [H], 479
isopropyl: CC(C)c1cc2ccc(C(=O)O)cc2o1, CC(C)c1cc2c[c]c(C(=O)O)cc2o1 + [H], 479
mercapto: O=C(O)c1ccc2cc(S)oc2c1, O=C(O)c1[c]cc2cc(S)oc2c1 + [H], 479

Proton affinity

substituent: molecule, product, proton affinity (kJ/mol)
formyl: COC(=O)CNS(=O)(=O)c1cccc(C=O)c1, COC(=O)CNS(=O)(=[OH+])c1cccc(C=O)c1, 848
methoxy: COC(=O)CNS(=O)(=O)c1cccc(OC)c1, COC(=O)CNS(=O)(=[OH+])c1cccc(OC)c1, 835
cyclopropyl: COC(=O)CNS(=O)(=O)c1cccc(C2CC2)c1, COC(=O)CNS(=O)(=[OH+])c1cccc(C2CC2)c1, 875
isopropyl: COC(=O)CNS(=O)(=O)c1cccc(C(C)C)c1, COC(=O)CNS(=O)(=[OH+])c1cccc(C(C)C)c1, 872
hydroxymethyl: COC(=O)CNS(=O)(=O)c1cccc(CO)c1, COC(=O)CNS(=O)(=[OH+])c1cccc(CO)c1, 864
methylthio: COC(=O)CNS(=O)(=O)c1cccc(SC)c1, COC(=O)CNS(=O)(=[OH+])c1cccc(SC)c1, 869
ethynyl: C#Cc1cccc(S(=O)(=O)NCC(=O)OC)c1, C#Cc1cccc(S(=O)(=[OH+])NCC(=O)OC)c1, 829
acetyl: COC(=O)CNS(=O)(=O)c1cccc(C(C)=O)c1, COC(=O)CNS(=O)(=[OH+])c1cccc(C(C)=O)c1, 861
carboxy: COC(=O)CNS(=O)(=O)c1cccc(C(=O)O)c1, COC(=O)CNS(=O)(=[OH+])c1cccc(C(=O)O)c1, 860
fluoro: COC(=O)CNS(=O)(=O)c1cccc(F)c1, COC(=O)CNS(=O)(=[OH+])c1cccc(F)c1, 821
ethyl: CCc1cccc(S(=O)(=O)NCC(=O)OC)c1, CCc1cccc(S(=O)(=[OH+])NCC(=O)OC)c1, 873
aminomethyl: COC(=O)CNS(=O)(=O)c1cccc(CN)c1, COC(=O)CNS(=O)(=[OH+])c1cccc(CN)c1, 874
vinyl: C=Cc1cccc(S(=O)(=O)NCC(=O)OC)c1, C=Cc1cccc(S(=O)(=[OH+])NCC(=O)OC)c1, 871
carbamoyl: COC(=O)CNS(=O)(=O)c1cccc(C(N)=O)c1, COC(=O)CNS(=O)(=[OH+])c1cccc(C(N)=O)c1, 859
methyl: COC(=O)CNS(=O)(=O)c1cccc(C)c1, COC(=O)CNS(=O)(=[OH+])c1cccc(C)c1, 871
nitro: COC(=O)CNS(=O)(=O)c1cccc([N+](=O)[O-])c1, COC(=O)CNS(=O)(=[OH+])c1cccc([N+](=O)[O-])c1, 837
dimethylamino: COC(=O)CNS(=O)(=O)c1cccc(N(C)C)c1, COC(=O)CNS(=O)(=[OH+])c1cccc(N(C)C)c1, 888
chloro: COC(=O)CNS(=O)(=O)c1cccc(Cl)c1, COC(=O)CNS(=O)(=[OH+])c1cccc(Cl)c1, 863
cyano: COC(=O)CNS(=O)(=O)c1cccc(C#N)c1, COC(=O)CNS(=O)(=[OH+])c1cccc(C#N)c1, 836